Enthalpies of isomers of C11H17NO3S (computed, gas phase, 298.15 K, from a machine-learned potential, ±0.03 eV):

{"isomer": "O=C(O)[C@@]12CCC[C@@H]3SCC[C@@]31OCNC2", "delta_h_relative_to_the_lowest_isomer_listed_ev": 0.000}
{"isomer": "O=C(O)[C@@H]1O[C@@H]2CCCN[C@@]23SCCC[C@@H]13", "delta_h_relative_to_the_lowest_isomer_listed_ev": 0.028}
{"isomer": "C[C@@]1(C(=O)N2CC[C@H]2C(=O)O)CCCCS1", "delta_h_relative_to_the_lowest_isomer_listed_ev": 0.171}
{"isomer": "Cc1cc2c(s1)CCN[C@@H]2OC(CO)CO", "delta_h_relative_to_the_lowest_isomer_listed_ev": 1.047}
{"isomer": "Nc1cc(CO[C@@H]2CCCOC2)sc1CO", "delta_h_relative_to_the_lowest_isomer_listed_ev": 1.510}